Bond dissociation enthalpies of CSC1CCN=N1, computed (isolated molecules, 298.15 K, ±0.4 kcal/mol)

| bond | radicals formed | bond dissociation enthalpy (kcal/mol) |
| --- | --- | --- |
| C-S | methyl radical ([CH3]) + [S]C1CCN=N1 | 75.6 |
| C-S | C[S] + [CH]1CCN=N1 | 59.2 |
| C-H | [CH2]SC1CCN=N1 + hydrogen atom ([H]) | 94.7 |
| C-H | CS[C]1CCN=N1 + hydrogen atom ([H]) | 78.0 |
| C-H | CSC1[CH]CN=N1 + hydrogen atom ([H]) | 97.3 |
| C-H | CSC1C[CH]N=N1 + hydrogen atom ([H]) | 85.8 |